# Calculated conformers (gas phase, atoms numbered as in the SMILES, hydrogens last, from a machine-learned potential, ±0.4 kJ/mol)

## ClC[C@H]1C[N@]1C1CC1

| conformer | shape | ΔE (kJ/mol) |
| --- | --- | --- |
| 1 | Cl1-C2-C3-C4 -151°; C4-N5-C6-C7 -176° | 0.0 |
| 2 | Cl1-C2-C3-C4 87°; C4-N5-C6-C7 112° | 0.1 |
| 3 | Cl1-C2-C3-C4 -21°; C4-N5-C6-C7 -177° | 8.0 |

## ClC[C@H]1C[N@@]1C1CC1

| conformer | shape | ΔE (kJ/mol) |
| --- | --- | --- |
| 1 | Cl1-C2-C3-C4 -150°; C4-N5-C6-C7 -119° | 0.0 |
| 2 | Cl1-C2-C3-C4 92°; C4-N5-C6-C7 -121° | 2.2 |
| 3 | Cl1-C2-C3-C4 -151°; C4-N5-C6-C7 -55° | 11.1 |
| 4 | Cl1-C2-C3-C4 91°; C4-N5-C6-C7 -56° | 15.1 |

## ClC[C@H]1CN1c1ccncc1

| conformer | shape | ΔE (kJ/mol) |
| --- | --- | --- |
| 1 | Cl1-C2-C3-C4 -164°; C4-N5-C6-C7 -43° | 0.0 |
| 2 | Cl1-C2-C3-C4 87°; C4-N5-C6-C7 -43° | 0.2 |

## ClCN1CC1

| conformer | shape | ΔE (kJ/mol) |
| --- | --- | --- |
| 1 | Cl1-C2-N3-C4 -37° | 0.0 |
| 2 | Cl1-C2-N3-C4 -152° | 12.5 |

## ClC[N@]1C[C@H]1c1cccs1

| conformer | shape | ΔE (kJ/mol) |
| --- | --- | --- |
| 1 | Cl1-C2-N3-C4 36°; C4-C5-C6-C7 64° | 0.0 |
| 2 | Cl1-C2-N3-C4 -86°; C4-C5-C6-C7 62° | 12.3 |
| 3 | Cl1-C2-N3-C4 152°; C4-C5-C6-C7 72° | 12.8 |
| 4 | Cl1-C2-N3-C4 -86°; C4-C5-C6-C7 -50° | 17.2 |

## Cl[N@]1C[C@H]1Cc1ccccc1

| conformer | shape | ΔE (kJ/mol) |
| --- | --- | --- |
| 1 | C3-C4-C5-C6 155°; C4-C5-C6-C7 120° | 0.0 |
| 2 | C3-C4-C5-C6 -88°; C4-C5-C6-C7 -86° | 1.8 |
| 3 | C3-C4-C5-C6 -87°; C4-C5-C6-C7 105° | 2.2 |